A relaxed molecule, calculated positions (Å). Atoms in the order of the SMILES, hydrogens last

atom x y z
F1 -3.808 -0.014 -2.685
C2 -2.519 0.279 -2.263
C3 -1.599 -0.883 -2.577
C4 -0.195 -0.565 -2.140
C5 0.745 -0.082 -3.050
C6 2.029 0.241 -2.628
C7 2.388 0.104 -1.293
C8 1.448 -0.367 -0.388
O9 1.859 -0.551 0.912
C10 1.033 -0.128 1.928
C11 1.100 -0.840 3.120
C12 0.344 -0.423 4.207
C13 -0.482 0.693 4.107
C14 -0.537 1.396 2.909
C15 0.221 0.995 1.815
C16 0.166 -0.709 -0.803
H17 -2.197 1.183 -2.781
H18 -2.555 0.473 -1.191
H19 -1.628 -1.075 -3.650
H20 -1.968 -1.773 -2.067
H21 0.473 0.028 -4.091
H22 2.755 0.604 -3.342
H23 3.380 0.352 -0.943
H24 1.747 -1.702 3.179
H25 0.398 -0.974 5.136
H26 -1.070 1.013 4.954
H27 -1.167 2.270 2.824
H28 0.186 1.549 0.887
H29 -0.545 -1.091 -0.080

Bonds of each atom but hydrogen, with their lengths:
F1: C2 1.388
C2: F1 1.388, C3 1.515, H17 1.091, H18 1.090
C3: C2 1.515, C4 1.504, H19 1.090, H20 1.090
C4: C3 1.504, C5 1.395, C16 1.392
C5: C4 1.395, C6 1.390, H21 1.082
C6: C5 1.390, C7 1.389, H22 1.081
C7: C6 1.389, C8 1.387, H23 1.081
C8: C7 1.387, O9 1.376, C16 1.390
O9: C8 1.376, C10 1.376
C10: O9 1.376, C11 1.390, C15 1.390
C11: C10 1.390, C12 1.388, H24 1.079
C12: C11 1.388, C13 1.392, H25 1.081
C13: C12 1.392, C14 1.390, H26 1.080
C14: C13 1.390, C15 1.390, H27 1.081
C15: C10 1.390, C14 1.390, H28 1.081
C16: C4 1.392, C8 1.390, H29 1.084

Aromatic bonds: C4:C5, C4:C16, C5:C6, C6:C7, C7:C8, C8:C16, C10:C11, C10:C15, C11:C12, C12:C13, C13:C14, C14:C15

SMILES: FCCc1cccc(Oc2ccccc2)c1